# Computed conformers of O=C(F)CC1CC1 (isolated molecules, atoms numbered as in the SMILES, hydrogens last, machine-learned potential, ±0.004 eV)

conformer	shape	relative energy (eV)
1	O1-C2-C4-C5 -4°; C2-C4-C5-C6 -86°	0.000
2	O1-C2-C4-C5 116°; C2-C4-C5-C6 -78°	0.018
3	O1-C2-C4-C5 89°; C2-C4-C5-C6 -42°	0.076